# Electron affinities of radicals (calculated, gas phase, 298.15 K, ±0.5 kcal/mol)

| radical | anion | electron affinity (kcal/mol) |
| --- | --- | --- |
| [O]N=CC1CC1(Cl)C=O | O=CC1(Cl)CC1C=N[O-] | 45.9 |
| CC#CCP[S] | CC#CCP[S-] | 52.9 |
| [CH2]C(=O)Oc1ccc([N+](=O)[O-])cn1 | [CH2-]C(=O)Oc1ccc([N+](=O)[O-])cn1 | 65.4 |